Calculated bond lengths and angles (gas phase, atoms numbered as in the SMILES, hydrogens last)

C=C[C@@H](S)OC(=O)CC#N

| bond | length (Å) |
| --- | --- |
| C1=C2 | 1.331 |
| C2-C3 | 1.492 |
| C3-S4 | 1.812 |
| C3-O5 | 1.432 |
| O5-C6 | 1.337 |
| C6=O7 | 1.199 |
| C6-C8 | 1.517 |
| C8-C9 | 1.460 |
| C9#N10 | 1.155 |
| C1-H11 | 1.080 |
| C1-H12 | 1.080 |
| C2-H13 | 1.082 |
| C3-H14 | 1.089 |
| S4-H15 | 1.338 |
| C8-H16 | 1.087 |
| C8-H17 | 1.091 |

| angle | value (degrees) |
| --- | --- |
| C1-C2-C3 | 124.6 |
| C2-C3-S4 | 112.0 |
| C2-C3-O5 | 108.4 |
| S4-C3-O5 | 111.3 |
| C3-O5-C6 | 116.0 |
| O5-C6-O7 | 125.6 |
| O5-C6-C8 | 111.4 |
| O7-C6-C8 | 123.0 |
| C6-C8-C9 | 114.2 |
| C8-C9-N10 | 179.5 |

C=C[C@@H](S)OC(=O)CN

| bond | length (Å) |
| --- | --- |
| C1=C2 | 1.330 |
| C2-C3 | 1.493 |
| C3-S4 | 1.816 |
| C3-O5 | 1.427 |
| O5-C6 | 1.346 |
| C6=O7 | 1.204 |
| C6-C8 | 1.514 |
| C8-N9 | 1.444 |
| C1-H10 | 1.080 |
| C1-H11 | 1.079 |
| C2-H12 | 1.082 |
| C3-H13 | 1.088 |
| S4-H14 | 1.338 |
| C8-H15 | 1.091 |
| C8-H16 | 1.090 |
| N9-H17 | 1.011 |
| N9-H18 | 1.012 |

| angle | value (degrees) |
| --- | --- |
| C1-C2-C3 | 124.9 |
| C2-C3-S4 | 108.2 |
| C2-C3-O5 | 109.0 |
| S4-C3-O5 | 112.3 |
| C3-O5-C6 | 115.6 |
| O5-C6-O7 | 124.0 |
| O5-C6-C8 | 110.7 |
| O7-C6-C8 | 125.3 |
| C6-C8-N9 | 115.2 |

C=C[C@@H](S)OC(=O)CS(C)(=O)=O

| bond | length (Å) |
| --- | --- |
| C1=C2 | 1.330 |
| C2-C3 | 1.493 |
| C3-S4 | 1.813 |
| C3-O5 | 1.434 |
| O5-C6 | 1.334 |
| C6=O7 | 1.206 |
| C6-C8 | 1.504 |
| C8-S9 | 1.791 |
| S9-C10 | 1.762 |
| S9=O11 | 1.432 |
| S9=O12 | 1.431 |
| C1-H13 | 1.079 |
| C1-H14 | 1.079 |
| C2-H15 | 1.082 |
| C3-H16 | 1.088 |
| S4-H17 | 1.338 |
| C8-H18 | 1.087 |
| C8-H19 | 1.087 |
| C10-H20 | 1.088 |
| C10-H21 | 1.086 |
| C10-H22 | 1.086 |

| angle | value (degrees) |
| --- | --- |
| C1-C2-C3 | 124.9 |
| C2-C3-S4 | 108.5 |
| C2-C3-O5 | 108.7 |
| S4-C3-O5 | 112.0 |
| C3-O5-C6 | 115.5 |
| O5-C6-O7 | 124.9 |
| O5-C6-C8 | 111.3 |
| O7-C6-C8 | 123.8 |
| C6-C8-S9 | 110.9 |
| C8-S9-C10 | 104.0 |
| C8-S9-O11 | 107.2 |
| C8-S9-O12 | 106.5 |
| C10-S9-O11 | 108.6 |
| C10-S9-O12 | 108.7 |

C=C[C@@H]([SiH3])OC(=O)CC(=O)OC

| bond | length (Å) |
| --- | --- |
| C1=C2 | 1.332 |
| C2-C3 | 1.495 |
| C3-Si4 | 1.894 |
| C3-O5 | 1.444 |
| O5-C6 | 1.347 |
| C6=O7 | 1.199 |
| C6-C8 | 1.511 |
| C8-C9 | 1.508 |
| C9=O10 | 1.204 |
| C9-O11 | 1.337 |
| O11-C12 | 1.434 |
| C1-H13 | 1.081 |
| C1-H14 | 1.080 |
| C2-H15 | 1.084 |
| C3-H16 | 1.092 |
| Si4-H17 | 1.475 |
| Si4-H18 | 1.475 |
| Si4-H19 | 1.473 |
| C8-H20 | 1.086 |
| C8-H21 | 1.088 |
| C12-H22 | 1.083 |
| C12-H23 | 1.087 |
| C12-H24 | 1.086 |

| angle | value (degrees) |
| --- | --- |
| C1-C2-C3 | 125.4 |
| C2-C3-Si4 | 111.6 |
| C2-C3-O5 | 111.4 |
| Si4-C3-O5 | 105.6 |
| C3-O5-C6 | 116.0 |
| O5-C6-O7 | 124.8 |
| O5-C6-C8 | 110.4 |
| O7-C6-C8 | 124.7 |
| C6-C8-C9 | 111.8 |
| C8-C9-O10 | 124.0 |
| C8-C9-O11 | 111.9 |
| O10-C9-O11 | 124.1 |
| C9-O11-C12 | 114.2 |